# Bond strengths (calculated, gas phase, 298.15 K, machine-learned potential, ±0.5 kcal/mol)

## COC=Cc1ccc([N+](=O)[O-])cc1

bond,radicals formed,bond dissociation enthalpy (kcal/mol)
C-O,methyl radical ([CH3]) + [O]C=Cc1ccc([N+](=O)[O-])cc1,57.0
C-O,methoxy radical (C[O]) + [CH]=Cc1ccc([N+](=O)[O-])cc1,101.0
C-C,[CH]=COC + O=[N+]([O-])c1cc[c]cc1,118.4
C-H,[CH2]OC=Cc1ccc([N+](=O)[O-])cc1 + hydrogen atom ([H]),98.1
C-H,CO[C]=Cc1ccc([N+](=O)[O-])cc1 + hydrogen atom ([H]),108.8
C-H,COC=[C]c1ccc([N+](=O)[O-])cc1 + hydrogen atom ([H]),104.8
C-H,COC=Cc1[c]cc([N+](=O)[O-])cc1 + hydrogen atom ([H]),112.2
C-H,COC=Cc1c[c]c([N+](=O)[O-])cc1 + hydrogen atom ([H]),115.3
C-N,COC=Cc1cc[c]cc1 + O=[N+][O-],74.9

## COC=Cc1ccco1

bond,radicals formed,bond dissociation enthalpy (kcal/mol)
C-O,methyl radical ([CH3]) + [O]C=Cc1ccco1,51.8
C-O,methoxy radical (C[O]) + [CH]=Cc1ccco1,102.0
C-C,[CH]=COC + [c]1ccco1,127.1
C-H,[CH2]OC=Cc1ccco1 + hydrogen atom ([H]),98.0
C-H,CO[C]=Cc1ccco1 + hydrogen atom ([H]),110.5
C-H,COC=[C]c1ccco1 + hydrogen atom ([H]),104.1
C-H,COC=Cc1[c]cco1 + hydrogen atom ([H]),120.0
C-H,COC=Cc1c[c]co1 + hydrogen atom ([H]),119.8
C-H,COC=Cc1cc[c]o1 + hydrogen atom ([H]),119.9

## COC=Cc1cccs1

bond,radicals formed,bond dissociation enthalpy (kcal/mol)
C-O,methyl radical ([CH3]) + [O]C=Cc1cccs1,51.0
C-O,methoxy radical (C[O]) + [CH]=Cc1cccs1,100.6
C-C,[CH]=COC + [c]1cccs1,122.6
C-H,[CH2]OC=Cc1cccs1 + hydrogen atom ([H]),97.8
C-H,CO[C]=Cc1cccs1 + hydrogen atom ([H]),109.1
C-H,COC=[C]c1cccs1 + hydrogen atom ([H]),102.2
C-H,COC=Cc1[c]ccs1 + hydrogen atom ([H]),115.6
C-H,COC=Cc1c[c]cs1 + hydrogen atom ([H]),115.4
C-H,COC=Cc1cc[c]s1 + hydrogen atom ([H]),117.3

## COCC=CBr

bond,radicals formed,bond dissociation enthalpy (kcal/mol)
C-O,methyl radical ([CH3]) + [O]CC=CBr,83.8
C-O,methoxy radical (C[O]) + [CH2]C=CBr,69.0
C-C,[CH2]OC + [CH]=CBr,96.3
C-Br,[CH]=CCOC + bromine atom ([Br]),80.6
C-H,[CH2]OCC=CBr + hydrogen atom ([H]),96.8
C-H,CO[CH]C=CBr + hydrogen atom ([H]),79.7
C-H,COC[C]=CBr + hydrogen atom ([H]),107.5
C-H,COCC=[C]Br + hydrogen atom ([H]),108.4

## COCC=CC(=O)O

bond,radicals formed,bond dissociation enthalpy (kcal/mol)
C-O,methyl radical ([CH3]) + [O]CC=CC(=O)O,84.4
C-O,methoxy radical (C[O]) + [CH2]C=CC(=O)O,68.9
C-C,[CH2]OC + [CH]=CC(=O)O,99.5
C-C,[CH]=CCOC + O=[C]O,106.0
C-O,COCC=C[C]=O + hydroxyl radical ([OH]),108.8
C-H,[CH2]OCC=CC(=O)O + hydrogen atom ([H]),96.8
C-H,CO[CH]C=CC(=O)O + hydrogen atom ([H]),77.4
C-H,COC[C]=CC(=O)O + hydrogen atom ([H]),111.4
C-H,COCC=[C]C(=O)O + hydrogen atom ([H]),113.6
O-H,COCC=CC([O])=O + hydrogen atom ([H]),109.4

## COCC=CC(=O)OC

bond,radicals formed,bond dissociation enthalpy (kcal/mol)
C-O,methyl radical ([CH3]) + COC(=O)C=CC[O],84.3
C-O,methoxy radical (C[O]) + [CH2]C=CC(=O)OC,68.9
C-C,[CH2]OC + [CH]=CC(=O)OC,99.6
C-C,[CH]=CCOC + CO[C]=O,106.9
C-O,COCC=C[C]=O + methoxy radical (C[O]),99.8
C-O,COCC=CC([O])=O + methyl radical ([CH3]),87.5
C-H,[CH2]OCC=CC(=O)OC + hydrogen atom ([H]),96.7
C-H,CO[CH]C=CC(=O)OC + hydrogen atom ([H]),77.7
C-H,COC[C]=CC(=O)OC + hydrogen atom ([H]),111.1
C-H,COCC=[C]C(=O)OC + hydrogen atom ([H]),113.0
C-H,[CH2]OC(=O)C=CCOC + hydrogen atom ([H]),98.9

## COCC=CC(F)(F)F

bond,radicals formed,bond dissociation enthalpy (kcal/mol)
C-O,methyl radical ([CH3]) + [O]CC=CC(F)(F)F,84.6
C-O,methoxy radical (C[O]) + [CH2]C=CC(F)(F)F,71.6
C-C,[CH2]OC + [CH]=CC(F)(F)F,100.0
C-C,[CH]=CCOC + F[C](F)F,110.7
C-F,COCC=C[C](F)F + fluorine atom ([F]),116.8
C-H,[CH2]OCC=CC(F)(F)F + hydrogen atom ([H]),97.0
C-H,CO[CH]C=CC(F)(F)F + hydrogen atom ([H]),80.2
C-H,COC[C]=CC(F)(F)F + hydrogen atom ([H]),111.6
C-H,COCC=[C]C(F)(F)F + hydrogen atom ([H]),115.0

## COCC=CC(N)=O

bond,radicals formed,bond dissociation enthalpy (kcal/mol)
C-O,methyl radical ([CH3]) + NC(=O)C=CC[O],84.1
C-O,methoxy radical (C[O]) + [CH2]C=CC(N)=O,69.4
C-C,[CH2]OC + [CH]=CC(N)=O,98.4
C-C,[CH]=CCOC + N[C]=O,100.7
C-N,COCC=C[C]=O + amino radical ([NH2]),98.3
C-H,[CH2]OCC=CC(N)=O + hydrogen atom ([H]),96.7
C-H,CO[CH]C=CC(N)=O + hydrogen atom ([H]),78.2
C-H,COC[C]=CC(N)=O + hydrogen atom ([H]),110.1
C-H,COCC=[C]C(N)=O + hydrogen atom ([H]),111.1
N-H,COCC=CC([NH])=O + hydrogen atom ([H]),111.7